## Proton affinities of O=CN(CS)CCCO (computed, gas phase, 298.15 K, ±0.5 kcal/mol)

ion formed	atom	proton affinity (kcal/mol)
OCCCN(C=[OH+])CS	O	217.4